Tautomers (calculated, gas phase, 298.15 K, ±0.02 eV)

tautomer A: tautomer B; ΔH (A to B) (eV); ΔG (A to B) (eV)
OC(=CCl)NCc1ccccc1: O=C(CCl)NCc1ccccc1; -1.000; -1.015
OC(CCl)=NCc1ccccc1: O=C(CCl)NCc1ccccc1; -0.690; -0.696
OC(CF)=NCBr: O=C(CF)NCBr; -0.714; -0.715
OC(=CF)NCBr: O=C(CF)NCBr; -1.078; -1.094
OCCN=C(O)CF: O=C(CF)NCCO; -0.672; -0.644
OCCNC(O)=CF: O=C(CF)NCCO; -1.235; -1.215
OC(=CF)NCCc1ccccc1: O=C(CF)NCCc1ccccc1; -1.203; -1.212
OC(CF)=NCCc1ccccc1: O=C(CF)NCCc1ccccc1; -0.684; -0.687